Tautomeric equilibria (calculated, isolated molecules, 298.15 K, from a machine-learned potential, ±0.016 eV)

{"tautomer_a": "C=C(O)N1CCC(OC)C1", "tautomer_b": "COC1CCN(C(C)=O)C1", "delta_h_a_to_b_ev": -1.079, "delta_g_a_to_b_ev": -1.092, "b_at_equilibrium": ">99"}
{"tautomer_a": "C=C(O)Oc1cccc(CCN(C)C)c1", "tautomer_b": "CC(=O)Oc1cccc(CCN(C)C)c1", "delta_h_a_to_b_ev": -1.097, "delta_g_a_to_b_ev": -1.134, "b_at_equilibrium": ">99"}
{"tautomer_a": "N=C(O)c1cn[nH]n1", "tautomer_b": "NC(=O)c1cnn[nH]1", "delta_h_a_to_b_ev": -0.366, "delta_g_a_to_b_ev": -0.410, "b_at_equilibrium": ">99"}
{"tautomer_a": "N=C(O)c1c[nH]nn1", "tautomer_b": "NC(=O)c1cnn[nH]1", "delta_h_a_to_b_ev": -0.458, "delta_g_a_to_b_ev": -0.511, "b_at_equilibrium": ">99"}
{"tautomer_a": "NC(O)=C1C=NN=N1", "tautomer_b": "NC(=O)c1cnn[nH]1", "delta_h_a_to_b_ev": -0.936, "delta_g_a_to_b_ev": -0.977, "b_at_equilibrium": ">99"}
{"tautomer_a": "NC(=O)c1cn[nH]n1", "tautomer_b": "NC(=O)c1cnn[nH]1", "delta_h_a_to_b_ev": 0.186, "delta_g_a_to_b_ev": 0.164, "b_at_equilibrium": "<1"}
{"tautomer_a": "OC1=C(F)CC(C2CC2)O1", "tautomer_b": "O=C1OC(C2CC2)CC1F", "delta_h_a_to_b_ev": -1.213, "delta_g_a_to_b_ev": -1.194, "b_at_equilibrium": ">99"}